**Computed geometry and vibrations (isolated molecules, Å, at the energy minimum)**

OC[C@@H](OC(F)(F)F)[C@]1(Oc2cccnn2)CCSC1, C11H13F3N2O3S:

33
C11H13F3N2O3S
C 1.00 1.35 -1.47
H 2.37 1.11 -3.14
C 0.19 0.32 -0.67
C 2.05 -1.89 1.58
H 1.45 2.08 -0.80
H -0.59 3.44 0.42
O 1.15 -0.18 0.28
H 2.92 0.35 -1.63
H -0.47 -1.69 -1.21
H 0.32 1.86 -2.15
F -3.54 2.39 -1.89
F -3.69 1.73 0.16
O -0.03 2.90 0.99
H 2.62 -3.53 2.83
H -1.68 0.05 0.34
H 3.03 -1.49 1.39
C 1.82 -2.99 2.36
H 0.23 -4.27 3.11
H -0.14 1.15 1.97
O -1.74 1.72 -0.91
C 0.49 -3.41 2.51
H -1.70 1.95 1.77
N -0.54 -2.79 1.96
S 1.27 -1.00 -2.75
C -0.75 1.72 1.28
C 2.05 0.57 -2.25
F -3.38 0.30 -1.40
C -1.04 0.88 0.05
N -0.32 -1.70 1.20
C -3.06 1.53 -1.00
H -1.03 -0.40 -2.28
C -0.19 -0.76 -1.69
C 0.92 -1.28 1.02

Vibrational wavenumbers, cm⁻¹: 27, 36, 42, 53, 67, 77, 112, 128, 144, 170, 193, 216, 232, 245, 277, 301, 341, 362, 380, 389, 438, 455, 519, 526, 541, 561, 626, 629, 634, 668, 670, 709, 742, 755, 769, 784, 825, 838, 876, 880, 911, 942, 944, 974, 987, 1008, 1019, 1031, 1049, 1060, 1067, 1101, 1114, 1121, 1144, 1181, 1196, 1199, 1213, 1242, 1252, 1262, 1271, 1276, 1312, 1318, 1339, 1366, 1370, 1394, 1416, 1428, 1430, 1473, 1485, 1494, 1505, 1506, 1600, 1637, 3051, 3081, 3086, 3089, 3125, 3134, 3136, 3151, 3153, 3198, 3211, 3224, 3830
Zero-point energy: 648 kJ/mol
Entropy at 298.15 K (vibrations below 60 cm^-1 counted as 60): 583.0 J/(mol K)
Rotational constants (GHz): 0.425, 0.233, 0.198

OC[C@@H](OC(F)(F)F)[C@@H]1CC[C@H]2CCS[C@@H]2O1, C10H15F3O3S:

32
C10H15F3O3S
F 3.36 2.32 2.81
C -1.36 -0.52 -1.04
O 1.88 1.96 1.28
C 0.20 0.67 0.19
H 1.17 -1.07 0.97
C 0.31 -0.45 1.22
H -1.80 -0.73 1.63
H 2.33 3.06 -1.13
H 2.26 0.74 -0.38
O 0.41 3.54 -0.51
C -0.96 -1.31 1.25
O -0.13 0.16 -1.11
H -1.86 -3.49 -2.33
C 3.15 1.74 1.64
H -0.58 1.38 0.50
H -0.39 -2.32 -0.54
S -1.91 -1.09 -2.67
H -2.51 -3.54 0.00
H -0.82 -2.16 1.92
C -2.52 -2.69 -2.00
C -1.25 -1.76 -0.17
C 1.49 1.43 -0.02
H -3.52 -2.87 -2.40
H 0.74 3.90 0.31
F 3.43 0.44 1.75
H -2.11 0.16 -0.63
H 0.50 -0.01 2.20
F 4.03 2.24 0.76
H 0.98 2.22 -1.93
H -3.39 -2.01 -0.13
C 1.35 2.60 -0.98
C -2.50 -2.56 -0.47

Vibrational wavenumbers, cm⁻¹: 28, 39, 55, 65, 88, 122, 155, 164, 177, 211, 240, 266, 285, 350, 361, 374, 411, 431, 447, 475, 496, 511, 537, 582, 618, 638, 668, 694, 710, 815, 839, 854, 870, 901, 928, 948, 976, 981, 990, 1005, 1056, 1074, 1079, 1119, 1124, 1132, 1147, 1161, 1172, 1185, 1190, 1205, 1247, 1254, 1274, 1280, 1291, 1296, 1318, 1320, 1344, 1353, 1360, 1374, 1391, 1398, 1410, 1414, 1430, 1440, 1485, 1491, 1500, 1506, 1506, 2984, 3009, 3014, 3027, 3040, 3041, 3046, 3068, 3084, 3086, 3096, 3109, 3132, 3140, 3830
Zero-point energy: 672 kJ/mol
Entropy at 298.15 K (vibrations below 60 cm^-1 counted as 60): 537.6 J/(mol K)
Rotational constants (GHz): 0.888, 0.209, 0.185

OC[C@@H](OC(F)(F)F)[C@@H]1CC[C@H]2CCS[C@H]2O1, C10H15F3O3S:

32
C10H15F3O3S
H -0.63 2.42 -3.39
C 0.19 -1.51 1.47
O 1.26 -0.23 -0.17
H 0.40 0.07 -2.90
C 1.42 -1.31 2.34
H 1.37 -1.99 3.19
H 2.28 0.65 -1.61
S 1.36 2.47 -0.34
C -1.17 0.53 -1.50
O -1.00 -1.49 2.29
C -0.01 -0.39 0.47
H -0.26 0.52 1.02
F -0.71 -3.55 3.09
C -1.56 -2.68 2.52
H -1.90 0.36 -2.29
C 0.28 3.23 -1.59
C -1.08 -0.67 -0.56
H 0.70 4.18 -1.89
H -2.03 -0.84 -0.07
C 0.19 0.83 -2.14
H -0.82 -1.57 -1.12
H 2.30 -1.55 1.75
F -2.59 -2.51 3.34
C 0.23 2.23 -2.75
C 1.33 0.80 -1.12
H 1.13 2.34 -3.36
H -0.71 3.40 -1.17
O 1.51 -0.00 2.88
H 0.26 -2.46 0.96
F -2.01 -3.27 1.40
H -1.51 1.39 -0.93
H 1.77 0.59 2.17

Vibrational wavenumbers, cm⁻¹: 33, 37, 51, 56, 89, 116, 147, 162, 207, 230, 256, 276, 308, 320, 350, 394, 420, 445, 462, 490, 515, 522, 602, 608, 628, 659, 666, 701, 710, 739, 824, 852, 860, 895, 919, 934, 960, 966, 981, 1017, 1049, 1067, 1086, 1094, 1102, 1122, 1139, 1168, 1176, 1179, 1187, 1216, 1241, 1250, 1269, 1279, 1302, 1302, 1313, 1331, 1353, 1360, 1368, 1375, 1389, 1402, 1410, 1414, 1424, 1449, 1484, 1489, 1497, 1498, 1509, 3023, 3037, 3039, 3043, 3051, 3054, 3074, 3074, 3089, 3096, 3099, 3110, 3127, 3133, 3815
Zero-point energy: 673 kJ/mol
Entropy at 298.15 K (vibrations below 60 cm^-1 counted as 60): 534.3 J/(mol K)
Rotational constants (GHz): 0.879, 0.229, 0.202

OC[C@@H](OC(F)(F)F)c1ccccc1F, C9H8F4O2:

23
C9H8F4O2
C -1.70 0.24 0.53
H 2.86 2.14 0.15
H -0.80 -3.47 0.74
F 2.51 -0.21 -2.88
H -3.09 -2.72 1.31
F 1.48 1.67 -2.74
C 0.60 0.90 -0.18
H -3.66 -0.30 1.16
C 1.50 0.41 -2.31
C -1.06 -2.43 0.68
C -2.34 -2.00 1.00
O 2.18 2.50 0.74
O 1.67 0.33 -0.98
C -0.10 -1.50 0.28
F -2.01 1.55 0.46
H 0.14 1.72 -0.73
F 0.36 -0.15 -2.72
C -2.68 -0.66 0.92
H 1.80 0.63 1.57
C 1.30 1.46 1.05
H 0.90 -1.83 0.02
H 0.54 1.87 1.72
C -0.41 -0.15 0.20

Vibrational wavenumbers, cm⁻¹: 23, 31, 54, 92, 103, 163, 193, 210, 254, 267, 330, 369, 432, 441, 450, 486, 521, 541, 560, 621, 623, 656, 692, 742, 772, 822, 844, 875, 882, 960, 968, 1001, 1054, 1073, 1095, 1115, 1130, 1171, 1198, 1209, 1235, 1266, 1284, 1300, 1309, 1313, 1332, 1390, 1419, 1432, 1494, 1500, 1532, 1638, 1667, 3023, 3103, 3122, 3195, 3204, 3214, 3222, 3832
Zero-point energy: 431 kJ/mol
Entropy at 298.15 K (vibrations below 60 cm^-1 counted as 60): 483.9 J/(mol K)
Rotational constants (GHz): 0.871, 0.428, 0.362

OC[C@@H](O[C@@H]1CC[C@@H](O)OC1)c1nnns1, C8H13N3O4S:

29
C8H13N3O4S
H 0.74 -3.75 0.19
H -0.22 2.06 -0.65
N -2.86 2.45 -0.56
C 1.50 -0.14 -0.78
H 1.61 -3.41 -2.65
C 0.61 -2.80 -0.33
H 2.73 -2.37 -0.32
C -0.63 1.84 0.34
H 1.47 2.28 1.68
H -0.16 -2.94 -1.10
H -0.78 -1.91 1.07
O 1.12 3.12 1.38
C 1.91 -2.44 -1.04
N -4.17 2.14 -0.43
H -0.69 3.90 0.91
N -4.45 1.21 0.39
H -0.72 2.76 2.27
C 0.19 -1.70 0.64
C -2.12 1.70 0.22
S -3.05 0.60 1.11
C 0.17 -0.37 -0.08
H 0.91 -1.63 1.46
H 2.29 -0.08 -0.02
H -0.63 -0.37 -0.83
O 2.30 -3.37 -1.98
H 1.51 0.78 -1.36
O 1.77 -1.19 -1.69
C -0.27 2.97 1.29
O -0.07 0.66 0.88

Vibrational wavenumbers, cm⁻¹: 21, 36, 40, 71, 95, 108, 147, 184, 221, 234, 254, 279, 333, 338, 371, 384, 414, 423, 501, 503, 514, 545, 594, 618, 654, 667, 731, 770, 827, 863, 894, 926, 934, 983, 1002, 1034, 1067, 1083, 1091, 1106, 1123, 1133, 1136, 1151, 1174, 1220, 1238, 1245, 1255, 1282, 1286, 1294, 1327, 1342, 1348, 1371, 1374, 1393, 1396, 1412, 1428, 1430, 1447, 1484, 1485, 1498, 1505, 1512, 2990, 3012, 3015, 3019, 3035, 3040, 3061, 3096, 3107, 3115, 3127, 3822, 3822
Zero-point energy: 601 kJ/mol
Entropy at 298.15 K (vibrations below 60 cm^-1 counted as 60): 523.1 J/(mol K)
Rotational constants (GHz): 0.770, 0.265, 0.223

OC[C@@H](O[C@H]1CC[C@@H](O)OC1)c1nnns1, C8H13N3O4S:

29
C8H13N3O4S
C 1.00 -0.45 -3.25
N 0.70 2.86 3.98
H 1.99 -0.55 -0.13
C -1.51 -0.91 2.19
H -2.31 -0.19 2.35
C 0.10 0.91 2.76
C -0.93 0.21 -1.79
H -0.75 1.28 -1.91
H -0.35 -1.34 -0.42
O 1.71 -0.88 -2.10
O -1.27 -1.72 3.31
O 1.31 0.88 -3.58
H 1.60 0.91 -1.05
N 0.04 0.74 4.05
H -0.76 -1.60 -2.97
S 0.57 2.48 2.35
O -0.44 0.51 0.52
C -0.11 -0.29 -0.62
H -0.98 -1.14 4.03
N 0.38 1.87 4.72
C 1.37 -0.15 -0.93
H 2.25 0.92 -3.75
H -1.80 -1.57 1.37
H 0.58 -0.86 1.71
C -0.50 -0.54 -3.05
H -0.99 -0.14 -3.93
H 1.34 -1.13 -4.03
C -0.25 -0.15 1.76
H -1.99 0.06 -1.60

Vibrational wavenumbers, cm⁻¹: 27, 29, 42, 65, 109, 133, 180, 183, 206, 238, 284, 289, 357, 365, 397, 416, 423, 448, 502, 536, 547, 567, 594, 636, 666, 723, 729, 750, 837, 879, 915, 931, 951, 996, 997, 1027, 1040, 1053, 1081, 1082, 1105, 1117, 1148, 1157, 1177, 1214, 1219, 1238, 1261, 1265, 1289, 1312, 1317, 1341, 1350, 1364, 1389, 1392, 1398, 1408, 1430, 1450, 1454, 1486, 1490, 1498, 1514, 1516, 3013, 3020, 3031, 3041, 3056, 3059, 3074, 3104, 3108, 3112, 3118, 3744, 3834
Zero-point energy: 603 kJ/mol
Entropy at 298.15 K (vibrations below 60 cm^-1 counted as 60): 515.0 J/(mol K)
Rotational constants (GHz): 0.915, 0.247, 0.213